# Enthalpies of homolysis (computed, isolated molecules, 298.15 K, ±2 kJ/mol)

## CSCCCCC(C)=O

{"bond": "C-H", "radicals_formed": "CSCC[CH]CC(C)=O + hydrogen atom ([H])", "enthalpy_of_homolysis_kj_per_mol": 415.8}
{"bond": "C-H", "radicals_formed": "CSC[CH]CCC(C)=O + hydrogen atom ([H])", "enthalpy_of_homolysis_kj_per_mol": 407.2}
{"bond": "C-H", "radicals_formed": "[CH2]C(=O)CCCCSC + hydrogen atom ([H])", "enthalpy_of_homolysis_kj_per_mol": 403.1}
{"bond": "C-H", "radicals_formed": "[CH2]SCCCCC(C)=O + hydrogen atom ([H])", "enthalpy_of_homolysis_kj_per_mol": 396.1}
{"bond": "C-H", "radicals_formed": "CS[CH]CCCC(C)=O + hydrogen atom ([H])", "enthalpy_of_homolysis_kj_per_mol": 384.9}
{"bond": "C-H", "radicals_formed": "CSCCC[CH]C(C)=O + hydrogen atom ([H])", "enthalpy_of_homolysis_kj_per_mol": 380.5}
{"bond": "C-C", "radicals_formed": "[CH2]CSC + [CH2]CC(C)=O", "enthalpy_of_homolysis_kj_per_mol": 372.2}
{"bond": "C-C", "radicals_formed": "CSCCCC[C]=O + methyl radical ([CH3])", "enthalpy_of_homolysis_kj_per_mol": 354.6}
{"bond": "C-C", "radicals_formed": "[CH2]CCSC + [CH2]C(C)=O", "enthalpy_of_homolysis_kj_per_mol": 354.4}
{"bond": "C-C", "radicals_formed": "[CH2]CCCSC + acetyl radical (C[C]=O)", "enthalpy_of_homolysis_kj_per_mol": 353.9}
{"bond": "C-C", "radicals_formed": "[CH2]SC + [CH2]CCC(C)=O", "enthalpy_of_homolysis_kj_per_mol": 344.5}
{"bond": "C-S", "radicals_formed": "methyl radical ([CH3]) + CC(=O)CCCC[S]", "enthalpy_of_homolysis_kj_per_mol": 307.8}
{"bond": "C-S", "radicals_formed": "C[S] + [CH2]CCCC(C)=O", "enthalpy_of_homolysis_kj_per_mol": 307.1}

## NCc1ccnc([N+](=O)[O-])n1

{"bond": "C-H", "radicals_formed": "NCc1[c]cnc([N+](=O)[O-])n1 + hydrogen atom ([H])", "enthalpy_of_homolysis_kj_per_mol": 486.6}
{"bond": "C-H", "radicals_formed": "NCc1c[c]nc([N+](=O)[O-])n1 + hydrogen atom ([H])", "enthalpy_of_homolysis_kj_per_mol": 454.9}
{"bond": "N-H", "radicals_formed": "[NH]Cc1ccnc([N+](=O)[O-])n1 + hydrogen atom ([H])", "enthalpy_of_homolysis_kj_per_mol": 418.2}
{"bond": "C-C", "radicals_formed": "[CH2]N + O=[N+]([O-])c1n[c]ccn1", "enthalpy_of_homolysis_kj_per_mol": 399.9}
{"bond": "C-H", "radicals_formed": "N[CH]c1ccnc([N+](=O)[O-])n1 + hydrogen atom ([H])", "enthalpy_of_homolysis_kj_per_mol": 327.5}
{"bond": "C-N", "radicals_formed": "amino radical ([NH2]) + [CH2]c1ccnc([N+](=O)[O-])n1", "enthalpy_of_homolysis_kj_per_mol": 322.3}
{"bond": "C-N", "radicals_formed": "NCc1ccn[c]n1 + O=[N+][O-]", "enthalpy_of_homolysis_kj_per_mol": 270.4}